Proton affinities, computed (isolated molecules, 298.15 K, ±1.8 kJ/mol)

Fc1cnn[nH]1

| ion formed | atom | proton affinity (kJ/mol) |
| --- | --- | --- |
| Fc1c[nH+]n[nH]1 | N | 868 |
| Fc1cn[nH+][nH]1 | N | 821 |

Fc1cnncn1

| ion formed | atom | proton affinity (kJ/mol) |
| --- | --- | --- |
| Fc1cn[nH+]cn1 | N | 848 |
| Fc1c[nH+]ncn1 | N | 828 |
| Fc1cnnc[nH+]1 | N | 779 |

Fc1cnnnc1

| ion formed | atom | proton affinity (kJ/mol) |
| --- | --- | --- |
| Fc1cn[nH+]nc1 | N | 857 |
| Fc1cnn[nH+]c1 | N | 831 |

Fc1cnon1

| ion formed | atom | proton affinity (kJ/mol) |
| --- | --- | --- |
| Fc1c[nH+]on1 | N | 740 |
| Fc1cno[nH+]1 | N | 739 |